**Effects of one substituent, computed (isolated molecules, 298.15 K, ±0.5 kcal/mol)**

**Deprotonation enthalpy**

substituent: molecule; product; deprotonation enthalpy (kcal/mol)
cyano: N#CCC(N)CF; N#CCC([NH-])CF; 375.4
trifluoromethyl: NC(CF)CC(F)(F)F; [NH-]C(CF)CC(F)(F)F; 379.8
methylthio: CSCC(N)CF; CSCC([NH-])CF; 382.0
phenyl: NC(CF)Cc1ccccc1; [NH-]C(CF)Cc1ccccc1; 382.6
acetoxy: CC(=O)OCC(N)CF; CC(=O)OCC([NH-])CF; 382.8
aminomethyl: NCCC(N)CF; [NH-]C(CF)CCN; 383.0
benzyl: NC(CF)CCc1ccccc1; [NH-]C(CF)CCc1ccccc1; 383.1
tert-butyl: CC(C)(C)CC(N)CF; CC(C)(C)CC([NH-])CF; 383.7
vinyl: C=CCC(N)CF; C=CCC([NH-])CF; 385.1
cyclopropyl: NC(CF)CC1CC1; [NH-]C(CF)CC1CC1; 386.1
methoxy: COCC(N)CF; COCC([NH-])CF; 389.3
ethyl: CCCC(N)CF; CCCC([NH-])CF; 390.2

**Hydration of the carbonyl group with O**

substituent: molecule; product; reaction enthalpy (kcal/mol)
fluoromethyl: COCCC(=O)C(O)CF; COCCC(O)(O)C(O)CF; -9.7
propynyl: CC#CC(O)C(=O)CCOC; CC#CC(O)C(O)(O)CCOC; -8.6
chloromethyl: COCCC(=O)C(O)CCl; COCCC(O)(O)C(O)CCl; -8.1
H: COCCC(=O)CO; COCCC(O)(O)CO; -8.0
2-furyl: COCCC(=O)C(O)c1ccco1; COCCC(O)(O)C(O)c1ccco1; -7.6
2-hydroxyethyl: COCCC(=O)C(O)CCO; COCCC(O)(O)C(O)CCO; -7.4

**Proton affinity**

substituent: molecule; product; proton affinity (kcal/mol)
cyano: CSCNCC#N; CSC[NH2+]CC#N; 206.0
chloro: CSCNCCl; CSC[NH2+]CCl; 208.6
methylsulfonyl: CSCNCS(C)(=O)=O; CSC[NH2+]CS(C)(=O)=O; 213.4
mercapto: CSCNCS; CSC[NH2+]CS; 216.5
methoxy: COCNCSC; COC[NH2+]CSC; 219.1
H: CNCSC; C[NH2+]CSC; 220.9
methoxycarbonyl: COC(=O)CNCSC; COC(=O)C[NH2+]CSC; 221.8
acetyl: CSCNCC(C)=O; CSC[NH2+]CC(C)=O; 223.3
carbamoyl: CSCNCC(N)=O; CSC[NH2+]CC(N)=O; 224.9
isopropyl: CSCNCC(C)C; CSC[NH2+]CC(C)C; 225.5
phenyl: CSCNCc1ccccc1; CSC[NH2+]Cc1ccccc1; 226.0
aminomethyl: CSCNCCN; CSC[NH2+]CCN; 230.9